# Conformers (computed, isolated molecules, atoms numbered as in the SMILES, hydrogens last, ±0.4 kJ/mol)

## F/C=C/C=C\C1CC1

conformer: shape | relative energy (kJ/mol)
- 1: C2-C3-C4-C5 179°; C4-C5-C6-C7 147° | 0.00
- 2: C2-C3-C4-C5 -43°; C4-C5-C6-C7 -156° | 3.78
- 3: C2-C3-C4-C5 180°; C4-C5-C6-C7 36° | 5.61
- 4: C2-C3-C4-C5 29°; C4-C5-C6-C7 123° | 10.59
- 5: C2-C3-C4-C5 76°; C4-C5-C6-C7 20° | 24.09

## F/C=C\C=C/C1CC1

- 1: C2-C3-C4-C5 -179°; C4-C5-C6-C7 -77° | 0.00
- 2: C2-C3-C4-C5 47°; C4-C5-C6-C7 -140° | 4.57
- 3: C2-C3-C4-C5 -180°; C4-C5-C6-C7 36° | 5.74
- 4: C2-C3-C4-C5 -43°; C4-C5-C6-C7 -50° | 11.70

## O=C(O)[C@@]12CCCC[C@@]1(C(=O)Oc1nnco1)OCC2

- 1: O1-C2-O3-H21 -178°; O1-C2-C4-C5 26°; C8-C9-C10-O11 -135°; C9-C10-O12-C13 180°; C10-O12-C13-N14 99°; C2 on C4 axial; C20 on C4 equatorial; C10 on C9 axial; O18 on C9 equatorial; hydrogen bond O3-H···O18 1.77 Å | 0.00
- 2: O1-C2-O3-H21 -1°; O1-C2-C4-C5 -138°; C8-C9-C10-O11 -138°; C9-C10-O12-C13 176°; C10-O12-C13-N14 103°; C2 on C4 axial; C20 on C4 equatorial; C10 on C9 axial; O18 on C9 equatorial | 4.97
- 3: O1-C2-O3-H21 0°; O1-C2-C4-C5 14°; C8-C9-C10-O11 -140°; C9-C10-O12-C13 175°; C10-O12-C13-N14 104°; C2 on C4 axial; C20 on C4 equatorial; C10 on C9 axial; O18 on C9 equatorial | 5.34
- 4: O1-C2-O3-H21 0°; O1-C2-C4-C5 -108°; C8-C9-C10-O11 -84°; C9-C10-O12-C13 178°; C10-O12-C13-N14 -97°; C2 on C4 axial; C20 on C4 equatorial; C10 on C9 axial; O18 on C9 equatorial | 9.31

## C=C[C@@H](Cl)OC/C=C\COC

- 1: C1-C2-C3-Cl4 -125°; C2-C3-O5-C6 170°; C3-O5-C6-C7 -67°; O5-C6-C7-C8 123°; C7-C8-C9-O10 -136° | 0.00
- 2: C1-C2-C3-Cl4 8°; C2-C3-O5-C6 166°; C3-O5-C6-C7 -72°; O5-C6-C7-C8 102°; C7-C8-C9-O10 -107° | 2.30
- 3: C1-C2-C3-Cl4 114°; C2-C3-O5-C6 176°; C3-O5-C6-C7 -60°; O5-C6-C7-C8 -35°; C7-C8-C9-O10 117° | 3.88
- 4: C1-C2-C3-Cl4 -125°; C2-C3-O5-C6 168°; C3-O5-C6-C7 -180°; O5-C6-C7-C8 115°; C7-C8-C9-O10 -111° | 6.70
- 5: C1-C2-C3-Cl4 113°; C2-C3-O5-C6 171°; C3-O5-C6-C7 -163°; O5-C6-C7-C8 97°; C7-C8-C9-O10 -41° | 7.28

## COC(=O)C/C=C/c1cccc(C)c1

- 1: C1-O2-C3-O4 -1°; O2-C3-C5-C6 159°; C3-C5-C6-C7 -131°; C6-C7-C8-C9 168° | 0.00
- 2: C1-O2-C3-O4 1°; O2-C3-C5-C6 -160°; C3-C5-C6-C7 129°; C6-C7-C8-C9 -168° | 0.05
- 3: C1-O2-C3-O4 -1°; O2-C3-C5-C6 162°; C3-C5-C6-C7 -130°; C6-C7-C8-C9 -7° | 0.23
- 4: C1-O2-C3-O4 -1°; O2-C3-C5-C6 162°; C3-C5-C6-C7 -129°; C6-C7-C8-C9 -15° | 0.25
- 5: C1-O2-C3-O4 -1°; O2-C3-C5-C6 158°; C3-C5-C6-C7 -130°; C6-C7-C8-C9 -7° | 0.28

## COC(=O)C/C=C\c1cccc(C)c1

- 1: C1-O2-C3-O4 -2°; O2-C3-C5-C6 -76°; C3-C5-C6-C7 -106°; C6-C7-C8-C9 -142° | 0.00
- 2: C1-O2-C3-O4 2°; O2-C3-C5-C6 69°; C3-C5-C6-C7 104°; C6-C7-C8-C9 144° | 0.24
- 3: C1-O2-C3-O4 2°; O2-C3-C5-C6 76°; C3-C5-C6-C7 106°; C6-C7-C8-C9 -40° | 1.01
- 4: C1-O2-C3-O4 2°; O2-C3-C5-C6 94°; C3-C5-C6-C7 -116°; C6-C7-C8-C9 -139° | 2.70
- 5: C1-O2-C3-O4 -1°; O2-C3-C5-C6 143°; C3-C5-C6-C7 106°; C6-C7-C8-C9 133° | 2.85